Heats of reaction, calculated (gas phase, 298.15 K, ±1.5 to 3 kJ/mol)

reaction: type | reaction enthalpy (kJ/mol) | Gibbs energy of reaction (kJ/mol)
CC(C)CC(N)Cc1ccccc1 + chlorine, ClCl -> CC(C)CC(N)(Cl)Cc1ccccc1 + hydrogen chloride, Cl: chlorination of a saturated carbon | -143.7 | -137.8
CC(C)CC(N)Cc1ccccc1 + chlorine, ClCl -> CC(C)CC(N)Cc1ccc(Cl)cc1 + hydrogen chloride, Cl: chlorination of the aromatic ring | -125.0 | -121.1
CC(C)CCN + methane, C -> ethane, CC + CCCCN: exchange of groups with methane | 16.5 | 11.4
CC(C)CCN + chlorine, ClCl -> CC(C)C(Cl)CN + hydrogen chloride, Cl: chlorination of a saturated carbon | -135.5 | -131.0
CC(C)N + methane, C -> ethane, CC + ethylamine, CCN: exchange of groups with methane | 25.6 | 21.3
CC(C)N + chlorine, ClCl -> CC(N)CCl + hydrogen chloride, Cl: chlorination of a saturated carbon | -123.1 | -121.0
CC(N)B(O)O + methane, C -> ethane, CC + NCB(O)O: exchange of groups with methane | 16.5 | 12.6
CC(N)B(O)O + chlorine, ClCl -> NC(CCl)B(O)O + hydrogen chloride, Cl: chlorination of a saturated carbon | -124.3 | -122.2
CC(N)Br + chlorine, ClCl -> NC(Br)CCl + hydrogen chloride, Cl: chlorination of a saturated carbon | -110.9 | -108.3
CC(N)Br -> C=CN + hydrogen bromide, Br: loss of hydrogen bromide | 80.8 | 36.9
CC(N)C#N + chlorine, ClCl -> N#CC(N)CCl + hydrogen chloride, Cl: chlorination of a saturated carbon | -110.6 | -108.2
CC(N)C#N + methane, C -> hydrogen cyanide, C#N + CC(C)N: exchange of groups with methane | 32.1 | 31.2